Distorted molecules: calculated forces (eV/Å, ±0.009) and positions (Å); atoms in the order of the SMILES, hydrogens last

NC(=O)CNC(=O)CCO

Energy above the relaxed shape: 0.49 eV

atom	Fx (eV/Å)	Fy (eV/Å)	Fz (eV/Å)	x (Å)	y (Å)	z (Å)
N1	-0.09	-1.14	3.09	-2.06	1.42	-2.00
C2	0.13	0.22	-4.13	-1.53	0.61	-0.96
O3	-0.51	0.74	2.28	-1.64	0.84	0.19
C4	-0.72	1.68	-1.60	-0.82	-0.67	-1.47
N5	0.17	-2.61	3.18	0.13	-1.10	-0.56
C6	-0.87	0.62	1.36	1.22	-0.31	-0.31
O7	0.46	-0.10	-0.20	1.46	0.64	-1.03
C8	0.23	0.29	-0.75	1.87	-0.56	1.05
C9	-1.51	0.85	-2.45	1.12	0.12	2.21
O10	0.75	-0.76	1.01	-0.21	-0.38	2.33
H11	-0.11	0.25	0.17	-2.42	2.31	-1.72
H12	0.77	-0.26	-1.52	-1.69	1.37	-2.89
H13	-0.22	0.00	0.27	-0.34	-0.47	-2.44
H14	-0.53	-0.62	-0.10	-1.57	-1.41	-1.62
H15	1.21	1.40	-1.91	-0.26	-1.66	0.28
H16	0.01	-0.26	0.20	1.93	-1.63	1.22
H17	0.14	0.00	0.16	2.88	-0.16	0.97
H18	0.40	-0.22	1.20	1.65	-0.05	3.10
H19	0.49	-0.56	0.23	1.03	1.21	2.01
H20	-0.18	0.48	-0.48	-0.78	0.05	1.69

CSCN(C)/C=C\c1ccc(N)cc1

Energy above the relaxed shape: 1.49 eV

atom	Fx (eV/Å)	Fy (eV/Å)	Fz (eV/Å)	x (Å)	y (Å)	z (Å)
C1	0.61	0.85	2.38	-1.26	0.39	-3.41
S2	1.23	-0.30	-0.06	-1.23	-1.36	-3.09
C3	-2.60	-1.85	-0.22	0.75	-1.54	-2.87
N4	0.80	3.47	-0.12	1.17	-1.20	-1.60
C5	3.64	0.98	1.47	0.77	-1.99	-0.48
C6	0.59	-3.26	-3.53	1.46	0.22	-1.42
C7	-0.18	2.83	2.89	1.31	1.03	-0.43
C8	1.13	-0.29	-0.47	0.51	0.98	0.81
C9	0.91	-0.89	-1.60	1.06	1.42	2.04
C10	4.72	2.34	1.32	0.31	1.23	3.18
C11	-2.87	-0.05	3.85	-0.91	0.72	3.11
N12	-1.42	0.20	-3.40	-1.69	0.70	4.32
C13	-2.41	-1.71	-2.72	-1.45	0.39	1.95
C14	1.11	1.00	2.50	-0.78	0.45	0.74
H15	-1.08	0.12	-0.42	-2.25	0.72	-3.60
H16	-0.27	-0.70	-0.81	-0.93	0.99	-2.51
H17	0.70	0.24	-1.21	-0.62	0.66	-4.19
H18	0.18	0.13	0.57	1.17	-1.04	-3.75
H19	0.32	0.36	-0.33	0.77	-2.63	-2.96
H20	-0.46	-0.62	-0.09	1.18	-2.97	-0.60
H21	-2.16	-0.24	0.19	-0.21	-1.91	-0.18
H22	-0.88	-0.71	-0.93	1.39	-1.54	0.39
H23	-0.10	-0.27	0.58	1.94	0.60	-2.33
H24	-0.14	-0.36	-0.33	1.83	2.00	-0.51
H25	-1.50	0.07	0.24	2.16	1.68	2.04
H26	-0.79	-0.55	-0.83	0.78	1.58	4.14
H27	1.89	-0.29	2.65	-1.18	0.60	5.11
H28	-0.23	-0.15	-0.02	-2.41	-0.01	4.29
H29	0.01	0.16	0.14	-2.45	-0.05	1.93
H30	-0.75	-0.52	-1.69	-1.20	0.12	-0.14

C=CCC(=O)NCN(C)C

Energy above the relaxed shape: 0.40 eV

atom	Fx (eV/Å)	Fy (eV/Å)	Fz (eV/Å)	x (Å)	y (Å)	z (Å)
C1	0.00	-0.01	0.02	-2.77	2.19	-1.06
C2	0.01	0.03	-0.02	-2.89	1.20	-0.18
C3	0.01	-0.01	-0.03	-2.10	1.11	1.09
C4	0.04	0.01	0.14	-1.07	-0.01	1.13
O5	-0.02	0.03	-0.05	-0.72	-0.51	2.19
N6	0.50	0.10	-0.25	-0.56	-0.38	-0.07
C7	0.83	-0.48	-0.55	0.51	-1.33	-0.22
N8	-4.86	4.78	2.65	1.84	-0.76	-0.60
C9	0.56	-0.86	-0.80	2.26	0.12	0.54
C10	2.61	-2.75	-0.75	2.74	-1.69	-0.95
H11	0.00	0.00	0.00	-3.36	2.21	-1.97
H12	0.00	-0.01	0.00	-2.09	3.02	-0.89
H13	-0.01	-0.01	0.00	-3.58	0.39	-0.38
H14	0.00	-0.01	0.00	-1.55	2.04	1.26
H15	-0.01	-0.01	0.02	-2.75	0.95	1.95
H16	-0.02	-0.01	0.02	-0.85	0.14	-0.88
H17	0.02	0.03	-0.02	0.57	-1.88	0.73
H18	-0.13	-0.07	0.03	0.26	-2.03	-1.01
H19	0.05	0.05	0.09	3.17	0.63	0.22
H20	-0.16	-0.20	-0.32	1.53	0.86	0.82
H21	0.01	0.05	-0.01	2.49	-0.50	1.42
H22	0.17	-0.16	-0.07	3.66	-1.19	-1.24
H23	0.27	-0.33	0.01	2.96	-2.38	-0.13
H24	0.12	-0.18	-0.09	2.37	-2.26	-1.80

C=CCc1nccc(C(=O)OC)n1

Energy above the relaxed shape: 0.53 eV

atom	Fx (eV/Å)	Fy (eV/Å)	Fz (eV/Å)	x (Å)	y (Å)	z (Å)
C1	-0.01	0.04	-0.02	-0.03	2.00	3.62
C2	0.00	0.01	0.01	-0.44	1.20	2.65
C3	0.01	0.00	-0.02	-1.14	1.68	1.41
C4	0.00	0.03	0.03	-0.34	1.33	0.18
N5	0.01	-0.02	0.00	0.35	2.30	-0.41
C6	-0.01	0.03	0.01	1.08	1.95	-1.47
C7	0.00	-0.02	-0.03	1.13	0.65	-1.94
C8	-0.01	-0.04	0.01	0.36	-0.28	-1.25
C9	0.06	0.10	-0.07	0.37	-1.70	-1.73
O10	-0.01	0.01	0.01	0.99	-2.06	-2.70
O11	0.06	-0.33	-0.05	-0.38	-2.51	-0.98
C12	3.23	-1.14	0.17	-0.39	-3.87	-1.42
N13	0.01	-0.01	0.00	-0.37	0.04	-0.19
H14	0.00	-0.01	0.01	0.48	1.60	4.49
H15	0.01	-0.03	0.00	-0.18	3.07	3.58
H16	0.00	-0.01	0.00	-0.28	0.13	2.71
H17	-0.01	0.00	0.00	-2.11	1.21	1.32
H18	0.00	-0.01	0.00	-1.26	2.76	1.45
H19	0.00	0.00	0.00	1.65	2.74	-1.95
H20	0.00	0.00	0.00	1.72	0.36	-2.80
H21	0.18	-0.05	0.03	-1.03	-4.39	-0.72
H22	0.20	-0.05	-0.03	-0.79	-3.93	-2.43
H23	-3.72	1.48	-0.06	0.81	-4.36	-1.41

N[SiH2]CC(=O)O

Energy above the relaxed shape: 2.61 eV

atom	Fx (eV/Å)	Fy (eV/Å)	Fz (eV/Å)	x (Å)	y (Å)	z (Å)
N1	5.90	-0.21	-4.22	-1.10	1.11	1.49
Si2	-5.15	-5.24	1.07	0.46	1.41	0.39
C3	-1.11	0.07	-1.38	0.93	-0.53	0.00
C4	5.52	3.54	-4.73	-0.19	-1.29	-0.69
O5	-4.86	-1.98	2.86	-1.21	-1.65	-0.35
O6	-2.41	-0.70	3.78	0.03	-1.42	-2.22
H7	-1.85	2.28	2.12	-1.47	1.78	2.02
H8	-1.16	-1.27	0.08	-1.49	0.23	1.36
H9	0.27	0.89	-0.44	0.06	1.79	-0.94
H10	2.11	1.60	1.18	1.44	1.89	1.19
H11	0.39	0.35	0.03	1.73	-0.60	-0.72
H12	0.57	0.21	1.50	1.13	-1.25	0.76
H13	1.77	0.45	-1.87	-0.91	-1.81	-2.17

N#Cc1ccc([C@@H]2C=C[C@H](C(=O)O)C=C2)cc1

Energy above the relaxed shape: 5.35 eV

atom	Fx (eV/Å)	Fy (eV/Å)	Fz (eV/Å)	x (Å)	y (Å)	z (Å)
N1	-5.15	0.74	-3.79	-5.00	-0.90	-3.17
C2	4.84	0.20	3.67	-4.10	-1.12	-2.55
C3	4.17	-0.44	0.00	-3.01	-1.06	-1.64
C4	0.33	-2.64	3.18	-2.72	-2.12	-0.84
C5	-3.15	5.19	-6.58	-1.53	-2.18	0.10
C6	1.62	1.76	1.65	-0.64	-1.18	-0.09
C7	-1.17	-0.50	2.60	0.61	-1.11	0.80
C8	-5.43	-5.84	1.59	0.51	0.01	1.88
C9	4.21	-0.07	-6.46	1.24	1.00	2.14
C10	2.42	-12.13	5.89	2.38	1.46	1.02
C11	-1.16	11.47	-3.48	1.97	2.49	0.38
O12	-0.32	-1.22	0.33	1.52	2.74	-0.71
O13	-1.24	-0.44	-1.90	2.31	3.69	1.21
C14	1.42	4.12	0.96	2.58	0.13	0.08
C15	1.16	-1.20	-0.80	1.75	-0.86	-0.01
C16	3.19	-2.25	4.01	-0.82	0.00	-0.97
C17	-6.89	3.50	-4.24	-1.83	-0.11	-1.75
H18	0.47	1.57	-0.65	-3.38	-3.04	-0.69
H19	0.80	-4.21	3.15	-1.41	-2.99	0.63
H20	-0.55	1.84	-1.18	0.77	-2.12	1.40
H21	2.37	1.11	-2.21	-0.38	-0.31	2.71
H22	-0.86	4.28	5.07	1.08	1.61	2.86
H23	-1.05	0.44	-1.27	3.30	1.56	1.69
H24	0.50	-1.34	0.96	1.99	4.46	0.64
H25	-0.24	-0.03	0.04	3.47	0.19	-0.55
H26	0.19	-0.60	-0.60	1.99	-1.63	-0.71
H27	-0.66	-1.19	-0.54	-0.14	0.89	-0.86
H28	0.20	-2.11	0.59	-2.04	0.88	-2.34